**Bond strengths (computed, isolated molecules, 298.15 K, some bonds left out, ±0.02 eV)**

**NCOC(=O)CC1CC1**

bond,radicals formed,bond dissociation enthalpy (eV)
C-O,[CH2]N + [O]C(=O)CC1CC1,3.763
C-C,NCO[C]=O + [CH2]C1CC1,3.857
C-H,NCOC(=O)[CH]C1CC1 + hydrogen atom ([H]),3.912
C-N,amino radical ([NH2]) + [CH2]OC(=O)CC1CC1,3.916
C-C,[CH2]C(=O)OCN + [CH]1CC1,4.101
C-H,N[CH]OC(=O)CC1CC1 + hydrogen atom ([H]),4.202
C-O,NC[O] + O=[C]CC1CC1,4.292
N-H,[NH]COC(=O)CC1CC1 + hydrogen atom ([H]),4.504
C-H,NCOC(=O)C[C]1CC1 + hydrogen atom ([H]),4.619
C-H,NCOC(=O)CC1[CH]C1 + hydrogen atom ([H]),4.730

**CP(C)NCC(=O)O**

bond,radicals formed,bond dissociation enthalpy (eV)
C-N,CP(C)[NH] + [CH2]C(=O)O,3.001
C-P,methyl radical ([CH3]) + C[P]NCC(=O)O,3.069
N-P,C[P]C + [NH]CC(=O)O,3.360
C-H,CP(C)N[CH]C(=O)O + hydrogen atom ([H]),3.422
C-C,[CH2]NP(C)C + O=[C]O,3.668
N-H,CP(C)[N]CC(=O)O + hydrogen atom ([H]),3.895
C-H,[CH2]P(C)NCC(=O)O + hydrogen atom ([H]),4.216
C-O,CP(C)NC[C]=O + hydroxyl radical ([OH]),4.705

**CSCC(C)OC(=O)CC1CO1**

bond,radicals formed,bond dissociation enthalpy (eV)
C-S,methyl radical ([CH3]) + CC(C[S])OC(=O)CC1CO1,3.214
C-S,C[S] + [CH2]C(C)OC(=O)CC1CO1,3.236
C-C,[CH2]SC + C[CH]OC(=O)CC1CO1,3.562
C-C,CSC[CH]OC(=O)CC1CO1 + methyl radical ([CH3]),3.900
C-C,CSCC(C)O[C]=O + [CH2]C1CO1,3.928
C-O,C[CH]CSC + [O]C(=O)CC1CO1,3.940
C-C,[CH2]C(=O)OC(C)CSC + [CH]1CO1,3.998
C-H,CSCC(C)OC(=O)[CH]C1CO1 + hydrogen atom ([H]),4.027
C-H,CS[CH]C(C)OC(=O)CC1CO1 + hydrogen atom ([H]),4.053
C-H,[CH2]SCC(C)OC(=O)CC1CO1 + hydrogen atom ([H]),4.068
C-H,CSC[C](C)OC(=O)CC1CO1 + hydrogen atom ([H]),4.248
C-O,CSCC(C)[O] + O=[C]CC1CO1,4.409
C-H,[CH2]C(CSC)OC(=O)CC1CO1 + hydrogen atom ([H]),4.462
C-H,CSCC(C)OC(=O)C[C]1CO1 + hydrogen atom ([H]),4.474
C-H,CSCC(C)OC(=O)CC1[CH]O1 + hydrogen atom ([H]),4.519

**CC(=O)Nc1c[nH]c2cc(S)ccc12**

bond,radicals formed,bond dissociation enthalpy (eV)
S-H,CC(=O)Nc1c[nH]c2cc([S])ccc12 + hydrogen atom ([H]),3.364
C-N,acetyl radical (C[C]=O) + [NH]c1c[nH]c2cc(S)ccc12,3.439
N-H,CC(=O)NC1=C[N]c2cc(S)ccc21 + hydrogen atom ([H]),3.700
C-S,CC(=O)Nc1c[nH]c2c[c]ccc12 + sulfanyl radical ([SH]),3.808
N-H,CC(=O)[N]c1c[nH]c2cc(S)ccc12 + hydrogen atom ([H]),3.848
C-C,methyl radical ([CH3]) + O=[C]Nc1c[nH]c2cc(S)ccc12,3.866
C-H,[CH2]C(=O)Nc1c[nH]c2cc(S)ccc12 + hydrogen atom ([H]),4.227
C-H,CC(=O)Nc1c[nH]c2cc(S)c[c]c12 + hydrogen atom ([H]),4.871
C-H,CC(=O)Nc1c[nH]c2cc(S)[c]cc12 + hydrogen atom ([H]),4.921
C-H,CC(=O)Nc1c[nH]c2[c]c(S)ccc12 + hydrogen atom ([H]),4.941
C-H,CC(=O)Nc1[c][nH]c2cc(S)ccc12 + hydrogen atom ([H]),5.015
C-N,CC([NH])=O + Sc1ccc2[c]c[nH]c2c1,5.042